**Calculated deprotonation enthalpies of COC(=O)CCCCN (gas phase, 298.15 K, from a machine-learned potential, ±0.5 kcal/mol)**

ion formed,atom,deprotonation enthalpy (kcal/mol)
COC(=O)[CH-]CCCN,C,364.8
COC(=O)CCCC[NH-],N,391.3